**Computed electron affinities of radicals (gas phase, 298.15 K, machine-learned potential, ±2 kJ/mol)**

| radical | anion | electron affinity (kJ/mol) |
| --- | --- | --- |
| CC(C[SiH3])OC(=O)[CH]c1cccs1 | CC(C[SiH3])OC(=O)[CH-]c1cccs1 | 193 |